**Calculated enthalpies of isomers of C15H28NOP (gas phase, 298.15 K, machine-learned potential, ±0.3 kcal/mol)**

isomer	relative enthalpy (kcal/mol)
C=CC[P@](C)C[C@@](C)(CC)[C@]12CCN[C@H]1CCO2	0.0
C=CC[P@](C)C[C@](C)(CC)[C@]12CCN[C@H]1CCO2	0.7
C=CC[P@](C)C[C@](C)(CC)[C@@]12CCN[C@H]1CCO2	25.9